Heats of reaction, calculated (isolated molecules, 298.15 K, from a machine-learned potential, ±2 kJ/mol):

reaction: type | ΔH (kJ/mol) | Gibbs energy of reaction (kJ/mol)
CCC(Br)C=O + chlorine (ClCl) -> CC(Cl)C(Br)C=O + hydrogen chloride (Cl): chlorination of a saturated carbon | -119 | -116
CCC(Br)C=O + methylamine (CN) -> CCC(Br)C=NC + water (O): imine formation with methylamine | -26 | -21
CC(=O)OC(=O)CO -> CC(=O)OC(=O)C=O + hydrogen ([H][H]): loss of hydrogen from the alcohol | 103 | 68
CC(=O)OC(=O)CO + water (O) -> acetic acid (CC(=O)O) + O=C(O)CO: hydrolysis of the C(=O)-O bond | -45 | -49
CCC(C)C(F)F + chlorine (ClCl) -> CC(CCCl)C(F)F + hydrogen chloride (Cl): chlorination of a saturated carbon | -120 | -117
CCC(C)C(F)F + methane (C) -> propane (CCC) + CCC(F)F: exchange of groups with methane | 14 | 7
CC#CCCC#N + methane (C) -> CC#CCC + acetonitrile (CC#N): exchange of groups with methane | 6 | 2
CC#CCCC#N + chlorine (ClCl) -> CC#CC(Cl)CC#N + hydrogen chloride (Cl): chlorination of a saturated carbon | -108 | -105
NC(=O)Oc1cnsc1 + nitric acid (O[N+](=O)[O-]) -> NC(=O)Oc1cnsc1[N+](=O)[O-] + water (O): nitration of the aromatic ring with nitric acid | -88 | -81
N#Cc1ncc[nH]1 + chlorine (ClCl) -> N#Cc1nc(Cl)c[nH]1 + hydrogen chloride (Cl): chlorination of the aromatic ring | -110 | -108
N#Cc1ncc[nH]1 + chlorine (ClCl) -> N#Cc1ncc(Cl)[nH]1 + hydrogen chloride (Cl): chlorination of the aromatic ring | -104 | -102